Conformers (computed, gas phase, atoms numbered as in the SMILES, hydrogens last, machine-learned potential, ±0.4 kJ/mol)

OCC[C@@H]1CC[C@@H]1CCl

conformer: shape | energy above the lowest (kJ/mol)
1: H10-O1-C2-C3 -61°; O1-C2-C3-C4 -62°; C2-C3-C4-C5 -78°; C6-C7-C8-Cl9 -175° | 0.00
2: H10-O1-C2-C3 -178°; O1-C2-C3-C4 64°; C2-C3-C4-C5 179°; C6-C7-C8-Cl9 73° | 1.94
3: H10-O1-C2-C3 73°; O1-C2-C3-C4 -62°; C2-C3-C4-C5 -174°; C6-C7-C8-Cl9 72° | 2.01
4: H10-O1-C2-C3 180°; O1-C2-C3-C4 179°; C2-C3-C4-C5 -70°; C6-C7-C8-Cl9 73° | 2.78
5: H10-O1-C2-C3 -67°; O1-C2-C3-C4 -64°; C2-C3-C4-C5 -78°; C6-C7-C8-Cl9 68° | 3.67

OCC[C@@H]1CC[C@H]1CCl

1: H10-O1-C2-C3 -177°; O1-C2-C3-C4 -68°; C2-C3-C4-C5 179°; C6-C7-C8-Cl9 57° | 0.00
2: H10-O1-C2-C3 -68°; O1-C2-C3-C4 59°; C2-C3-C4-C5 170°; C6-C7-C8-Cl9 64° | 0.43
3: H10-O1-C2-C3 -174°; O1-C2-C3-C4 -66°; C2-C3-C4-C5 179°; C6-C7-C8-Cl9 -66° | 1.14
4: H10-O1-C2-C3 180°; O1-C2-C3-C4 -62°; C2-C3-C4-C5 -66°; C6-C7-C8-Cl9 175° | 2.10
5: H10-O1-C2-C3 -62°; O1-C2-C3-C4 68°; C2-C3-C4-C5 -71°; C6-C7-C8-Cl9 174° | 4.15

C#Cc1cccc(F)c1OC(C)=O

1: C7-C9-O10-C11 84°; C9-O10-C11-C12 180° | 0.00
2: C7-C9-O10-C11 96°; C9-O10-C11-C12 -4° | 17.17

CC(C)C[C@@H](CO)C(F)(F)F

1: C1-C2-C4-C5 -179°; C2-C4-C5-C6 177°; C4-C5-C6-O7 -158°; C5-C6-O7-H24 -67°; C4-C5-C8-F9 73° | 0.00
2: C1-C2-C4-C5 -179°; C2-C4-C5-C6 56°; C4-C5-C6-O7 49°; C5-C6-O7-H24 172°; C4-C5-C8-F9 -59° | 2.56
3: C1-C2-C4-C5 -178°; C2-C4-C5-C6 172°; C4-C5-C6-O7 -64°; C5-C6-O7-H24 -178°; C4-C5-C8-F9 -54° | 2.98
4: C1-C2-C4-C5 71°; C2-C4-C5-C6 99°; C4-C5-C6-O7 -59°; C5-C6-O7-H24 74°; C4-C5-C8-F9 -59° | 6.38
5: C1-C2-C4-C5 -82°; C2-C4-C5-C6 65°; C4-C5-C6-O7 45°; C5-C6-O7-H24 67°; C4-C5-C8-F9 -66° | 7.82

CCc1c(Br)ncnc1CCc1cc(N)[nH]n1

1: C1-C2-C3-C4 90°; N8-C9-C10-C11 78°; C9-C10-C11-C12 61°; C10-C11-C12-C13 -86°; C13-C14-N15-H29 126° | 0.00
2: C1-C2-C3-C4 87°; N8-C9-C10-C11 -59°; C9-C10-C11-C12 -62°; C10-C11-C12-C13 82°; C13-C14-N15-H29 -122° | 0.55
3: C1-C2-C3-C4 89°; N8-C9-C10-C11 -59°; C9-C10-C11-C12 -62°; C10-C11-C12-C13 81°; C13-C14-N15-H29 -3° | 0.80
4: C1-C2-C3-C4 86°; N8-C9-C10-C11 90°; C9-C10-C11-C12 178°; C10-C11-C12-C13 98°; C13-C14-N15-H29 119° | 8.00
5: C1-C2-C3-C4 -77°; N8-C9-C10-C11 109°; C9-C10-C11-C12 -49°; C10-C11-C12-C13 -53°; C13-C14-N15-H29 121° | 9.30

CC(C)(C)COC(=O)CN

1: C1-C2-C5-O6 -61°; C2-C5-O6-C7 179°; C5-O6-C7-O8 0°; O6-C7-C9-N10 -180°; C7-C9-N10-H24 58° | 0.00
2: C1-C2-C5-O6 -62°; C2-C5-O6-C7 105°; C5-O6-C7-O8 1°; O6-C7-C9-N10 -179°; C7-C9-N10-H24 59° | 1.21
3: C1-C2-C5-O6 -61°; C2-C5-O6-C7 -179°; C5-O6-C7-O8 1°; O6-C7-C9-N10 -161°; C7-C9-N10-H24 -35° | 4.91
4: C1-C2-C5-O6 -62°; C2-C5-O6-C7 104°; C5-O6-C7-O8 3°; O6-C7-C9-N10 -160°; C7-C9-N10-H24 -36° | 6.24
5: C1-C2-C5-O6 -60°; C2-C5-O6-C7 180°; C5-O6-C7-O8 0°; O6-C7-C9-N10 19°; C7-C9-N10-H24 62° | 6.74